Calculated conformers (gas phase, atoms numbered as in the SMILES, hydrogens last, machine-learned potential, ±0.1 kcal/mol)

**Brc1ccc2cc(Cc3ccccc3)oc2c1**

conformer: shape | relative energy (kcal/mol)
1: C6-C7-C8-C9 -2°; C7-C8-C9-C10 90° | 0.00
2: C6-C7-C8-C9 1°; C7-C8-C9-C10 82° | 0.02
3: C6-C7-C8-C9 112°; C7-C8-C9-C10 -61° | 0.70
4: C6-C7-C8-C9 106°; C7-C8-C9-C10 88° | 0.79
5: C6-C7-C8-C9 -108°; C7-C8-C9-C10 -76° | 0.83

**C#Cc1cc2ccc(C(=O)O)cc2o1**

1: C7-C8-C9-O10 0°; C8-C9-O11-H19 180° | 0.00
2: C7-C8-C9-O10 180°; C8-C9-O11-H19 -180° | 0.12
3: C7-C8-C9-O10 159°; C8-C9-O11-H19 -7° | 6.26
4: C7-C8-C9-O10 21°; C8-C9-O11-H19 9° | 6.36

**C#Cc1cc2ccc(C(C)=O)cc2o1**

1: C7-C8-C9-C10 -180° | 0.00
2: C7-C8-C9-C10 0° | 0.10

**C#Cc1cc2ccc(C=C)cc2o1**

1: C7-C8-C9-C10 -1° | 0.00
2: C7-C8-C9-C10 173° | 0.14

**C#Cc1cc2ccc(Cc3ccccc3)cc2o1**

1: C7-C8-C9-C10 57°; C8-C9-C10-C11 59° | 0.00
2: C7-C8-C9-C10 -54°; C8-C9-C10-C11 118° | 0.01
3: C7-C8-C9-C10 -65°; C8-C9-C10-C11 115° | 0.04
4: C7-C8-C9-C10 131°; C8-C9-C10-C11 114° | 0.20
5: C7-C8-C9-C10 -114°; C8-C9-C10-C11 54° | 0.28

**C#Cc1cc2ccc(O)cc2o1**

1: C7-C8-O9-H17 -179° | 0.00
2: C7-C8-O9-H17 0° | 0.07